Calculated geometry (isolated molecules, Å, at the energy minimum)

45
C15H23N5O2
H 0.997 2.883 -2.600
C -2.880 1.130 2.070
C -0.954 0.004 0.132
C -0.374 -2.446 0.534
N -0.120 2.289 -0.294
H 3.675 2.567 -1.503
H -1.441 -1.906 2.994
C -1.565 -3.060 -0.196
N 4.188 0.101 -4.385
H -0.011 1.343 1.501
C 1.712 2.942 -1.780
C 1.865 -2.123 -2.224
C -0.675 -1.072 1.181
H -2.677 -1.568 1.800
N 2.990 2.439 -2.240
H 2.200 -2.050 -3.245
O 1.958 1.486 0.102
H -1.275 -3.994 -0.673
H -0.264 -0.133 -0.700
C -2.121 0.135 2.958
H -2.603 2.438 0.387
H -1.927 -2.399 -0.981
N 0.671 -2.318 -1.781
C -2.008 2.068 1.228
H 2.887 0.475 -1.635
C 0.806 -2.323 -0.389
C 2.110 -2.121 -0.094
H -2.379 -3.269 0.494
N 2.868 1.039 -2.478
H 2.675 -2.038 0.814
O 2.808 -1.986 -1.266
H -3.530 1.748 2.691
H -0.709 2.744 -0.970
H 1.841 3.992 -1.514
H 0.254 -0.772 1.682
H -1.226 0.602 3.379
H -1.721 2.942 1.817
C -1.761 -1.173 2.249
H -2.758 -0.116 3.808
C 1.195 2.172 -0.568
H -1.964 -0.095 -0.277
C -0.741 1.415 0.696
C 3.611 0.565 -3.491
H -0.088 -3.118 1.349
H -3.543 0.560 1.416

Structure: C[C@@H](c1cocn1)[C@@H]1CCCC[C@H](NC(=O)CNNC#N)C1